Computed electron affinities of radicals (isolated molecules, 298.15 K, machine-learned potential, ±0.6 kcal/mol):

radical: anion, electron affinity (kcal/mol)
[C]#CCCC(C)OC: [C-]#CCCC(C)OC, 68.5
[CH2]S(=O)(=O)c1ccc2nc(C=C)[nH]c2c1: C=Cc1nc2ccc(S([CH2-])(=O)=O)cc2[nH]1, 55.3
C=CC1=Nc2ccc(S(C)(=O)=O)cc2[N]1: C=Cc1nc2ccc(S(C)(=O)=O)cc2[n-]1, 86.2